Vibrations, computed (gas phase, harmonic):

C=CCC#CCCc1ccccc1, C13H14

Frequencies (harmonic, cm-1): 15, 25, 59, 84, 105, 150, 166, 248, 271, 335, 353, 395, 411, 469, 504, 559, 566, 599, 629, 710, 741, 764, 777, 858, 902, 919, 945, 949, 960, 963, 986, 1004, 1019, 1019, 1027, 1050, 1070, 1103, 1162, 1172, 1191, 1199, 1234, 1240, 1247, 1324, 1330, 1351, 1364, 1370, 1379, 1446, 1474, 1482, 1488, 1495, 1534, 1633, 1655, 1694, 2315, 3028, 3039, 3046, 3057, 3081, 3100, 3147, 3161, 3164, 3176, 3186, 3194, 3206, 3244
Zero-point energy: 600.0 kJ/mol
Entropy at 298.15 K (vibrations below 60 cm^-1 counted as 60): 470.5 J/(mol K)
Rotational constants (GHz): 1.094, 0.575, 0.420

C[C@]1(CO)COCSC1, C6H12O2S

Frequencies (harmonic, cm-1): 72, 153, 176, 229, 255, 272, 287, 321, 343, 387, 411, 442, 513, 598, 728, 755, 796, 866, 919, 925, 938, 974, 997, 1041, 1084, 1122, 1131, 1154, 1224, 1245, 1281, 1307, 1310, 1345, 1354, 1394, 1402, 1408, 1422, 1469, 1478, 1496, 1501, 1509, 1512, 2981, 3000, 3028, 3037, 3048, 3091, 3101, 3108, 3112, 3121, 3138, 3848
Zero-point energy: 473.5 kJ/mol
Entropy at 298.15 K (vibrations below 60 cm^-1 counted as 60): 395.1 J/(mol K)
Rotational constants (GHz): 1.919, 1.220, 1.004

CCCC(=S)c1ccc(C)cc1, C11H14S

Frequencies (harmonic, cm-1): 18, 31, 58, 83, 105, 166, 196, 245, 280, 288, 319, 364, 409, 428, 468, 516, 619, 648, 689, 731, 756, 813, 836, 856, 875, 904, 969, 974, 1003, 1008, 1038, 1061, 1063, 1104, 1121, 1138, 1204, 1210, 1242, 1248, 1299, 1306, 1326, 1341, 1352, 1377, 1417, 1418, 1440, 1494, 1498, 1501, 1504, 1507, 1518, 1546, 1611, 1655, 3036, 3040, 3041, 3051, 3080, 3107, 3107, 3116, 3119, 3131, 3173, 3177, 3204, 3209
Zero-point energy: 578.9 kJ/mol
Entropy at 298.15 K (vibrations below 60 cm^-1 counted as 60): 470.2 J/(mol K)
Rotational constants (GHz): 1.305, 0.470, 0.358